## Electron affinities of radicals (computed, isolated molecules, 298.15 K, machine-learned potential, ±2 kJ/mol)

radical: anion; electron affinity (kJ/mol)
- [CH2]C(=O)OC1CCC(C)CC1: [CH2-]C(=O)OC1CCC(C)CC1; 173
- O=C([CH]O)OC[N+](=O)[O-]: O=C([CH-]O)OC[N+](=O)[O-]; 182
- [O]CC(=O)OC[N+](=O)[O-]: O=C(C[O-])OC[N+](=O)[O-]; 292
- [NH]C(CO)C(=O)OCS: [NH-]C(CO)C(=O)OCS; 171
- N[C](CO)C(=O)OCS: N[C-](CO)C(=O)OCS; 156
- NC(C[O])C(=O)OCS: NC(C[O-])C(=O)OCS; 240
- NC(CO)C(=O)OC[S]: NC(CO)C(=O)OC[S-]; 256
- CC(C)C1[N]CCCN1: CC(C)C1[N-]CCCN1; 104
- CN(C)c1ccncc1[S]: CN(C)c1ccncc1[S-]; 236